## Reaction enthalpies from bond strengths, computed (isolated molecules, 298.15 K, bond dissociation enthalpies in kJ/mol, ±3 kJ/mol)

CC(=O)NCCc1cccc([N+](=O)[O-])c1 + ClCl (chlorine) → CC(=O)NC(Cl)Cc1cccc([N+](=O)[O-])c1 + Cl (hydrogen chloride): ΔH -126 kJ/mol
  broken: C-H in CC(=O)NCCc1cccc([N+](=O)[O-])c1 399, Cl-Cl in ClCl (chlorine) 242
  formed: C-Cl in CC(=O)NC(Cl)Cc1cccc([N+](=O)[O-])c1 336, H-Cl in Cl (hydrogen chloride) 431